## Heats of reaction (computed, isolated molecules, 298.15 K, machine-learned potential, ±0.6 kcal/mol)

reaction	heat of reaction (kcal/mol)
C#CC(C)(C)CCC + ClCl (chlorine) -> C#CC(C)(C)CC(C)Cl + Cl (hydrogen chloride)	-30.5
C#CC(C)(C)CCC + [H][H] (hydrogen) -> C=CC(C)(C)CCC	-39.7
C#CC(C)(C)CCC + C (methane) -> C#CC(C)(C)CC + CC (ethane)	2.6
C#CC(C)(C)CCC + C (methane) -> C#CC(C)CCC + CC (ethane)	4.4
COC(=O)C=CC=O + O (water) -> COC(=O)C=CC(O)O	-5.3
COC(=O)C=CC=O + Cl (hydrogen chloride) -> COC(=O)CC(Cl)C=O	-12.0
COC(=O)C=CC=O + NO (hydroxylamine) -> COC(=O)C=CC=NO + O (water)	-15.3
COC(=O)C=CC=O + O (water) -> CO (methanol) + O=CC=CC(=O)O	5.5
CS(=O)CCl + ClCl (chlorine) -> O=S(CCl)CCl + Cl (hydrogen chloride)	-24.2
CS(=O)CCl + O (water) -> CS(=O)CO + Cl (hydrogen chloride)	1.1
CS(=O)CCl + ClCl (chlorine) -> CS(=O)C(Cl)Cl + Cl (hydrogen chloride)	-24.8
CON1CCC(CO)C1 + ClCl (chlorine) -> CON1CCC(C(O)Cl)C1 + Cl (hydrogen chloride)	-33.6
CON1CCC(CO)C1 + ClCl (chlorine) -> CON1CCC(Cl)(CO)C1 + Cl (hydrogen chloride)	-32.4
CON1CCC(CO)C1 -> C=C1CCN(OC)C1 + O (water)	9.4
CON1CCC(CO)C1 + C (methane) -> CO (methanol) + CON1CCC(C)C1	7.9
NCc1ccc(S)nn1 + O[N+](=O)[O-] (nitric acid) -> NCc1cc([N+](=O)[O-])c(S)nn1 + O (water)	-24.7
NCc1ccc(S)nn1 + C (methane) -> CN (methylamine) + Cc1ccc(S)nn1	4.4
NCc1ccc(S)nn1 + O[N+](=O)[O-] (nitric acid) -> NCc1nnc(S)cc1[N+](=O)[O-] + O (water)	-23.8
NCc1ccc(S)nn1 + ClCl (chlorine) -> NCc1cc(Cl)c(S)nn1 + Cl (hydrogen chloride)	-28.5
Cn1cnnc1 + O[N+](=O)[O-] (nitric acid) -> Cn1cnnc1[N+](=O)[O-] + O (water)	-21.9
Cn1cnnc1 + ClCl (chlorine) -> ClCn1cnnc1 + Cl (hydrogen chloride)	-26.4
Cn1cnnc1 + ClCl (chlorine) -> Cn1cnnc1Cl + Cl (hydrogen chloride)	-27.0
C#CCC1CC1C + ClCl (chlorine) -> C#CCC1C(C)C1Cl + Cl (hydrogen chloride)	-27.9
C#CCC1CC1C + ClCl (chlorine) -> C#CCC1(Cl)CC1C + Cl (hydrogen chloride)	-29.7
C#CCC1CC1C + [H][H] (hydrogen) -> C=CCC1CC1C	-40.2
C#CCC1CC1C + C (methane) -> C#CC (propyne) + CC1CC1C	2.1
ONC1CCNC(O)C1 + ClCl (chlorine) -> ONC1(Cl)CCNC(O)C1 + Cl (hydrogen chloride)	-34.7
ONC1CCNC(O)C1 + ClCl (chlorine) -> ONC1CC(O)NC(Cl)C1 + Cl (hydrogen chloride)	-31.1
ONC1CCNC(O)C1 -> ONC1C=CNCC1 + O (water)	9.9
ONC1CCNC(O)C1 -> O=C1CC(NO)CCN1 + [H][H] (hydrogen)	1.8
COc1cocc1Br + O[N+](=O)[O-] (nitric acid) -> COc1coc([N+](=O)[O-])c1Br + O (water)	-22.8
COc1cocc1Br + ClCl (chlorine) -> COc1c(Br)coc1Cl + Cl (hydrogen chloride)	-24.2
COc1cocc1Br + O[N+](=O)[O-] (nitric acid) -> COc1c(Br)coc1[N+](=O)[O-] + O (water)	-22.0
COc1cocc1Br + ClCl (chlorine) -> COc1coc(Cl)c1Br + Cl (hydrogen chloride)	-26.4
N#CCC(N)CCCl + ClCl (chlorine) -> N#CCC(N)C(Cl)CCl + Cl (hydrogen chloride)	-29.3
N#CCC(N)CCCl + ClCl (chlorine) -> N#CCC(N)(Cl)CCCl + Cl (hydrogen chloride)	-32.5
N#CCC(N)CCCl + O (water) -> NC(=O)CC(N)CCCl	-17.5
N#CCC(N)CCCl -> C=CC(N)CC#N + Cl (hydrogen chloride)	15.7
NN=CC1CO1 + ClCl (chlorine) -> NN=CC1OC1Cl + Cl (hydrogen chloride)	-30.4
NN=CC1CO1 + ClCl (chlorine) -> NN=CC1(Cl)CO1 + Cl (hydrogen chloride)	-28.9
NN=CC1CO1 + O (water) -> NN=CC(O)CO	-23.6
NN=CC1CO1 + [H][H] (hydrogen) -> NNCC1CO1	-15.4
C#CCCSCC#C + OO (hydrogen peroxide) -> C#CCCS(=O)CC#C + O (water)	-52.0
C#CCCSCC#C + ClCl (chlorine) -> C#CCCSC(Cl)C#C + Cl (hydrogen chloride)	-25.1
C#CCCSCC#C + C (methane) -> C#CC (propyne) + C#CCSCC	1.7
C#CCCSCC#C + C (methane) -> C#C (acetylene) + C#CCCSCC	5.9